## Computed conformers of CC(=O)O/C=C/C=C/C=C/C(F)(F)F (isolated molecules, atoms numbered as in the SMILES, hydrogens last, from a machine-learned potential, ±0.4 kJ/mol)

conformer,shape,relative energy (kJ/mol)
1,C1-C2-O4-C5 180°; C2-O4-C5-C6 180°; C5-C6-C7-C8 180°; C7-C8-C9-C10 180°; C9-C10-C11-F12 121°,0.0
2,C1-C2-O4-C5 179°; C2-O4-C5-C6 178°; C5-C6-C7-C8 178°; C7-C8-C9-C10 -29°; C9-C10-C11-F12 121°,13.0
3,C1-C2-O4-C5 179°; C2-O4-C5-C6 -179°; C5-C6-C7-C8 29°; C7-C8-C9-C10 179°; C9-C10-C11-F12 122°,13.3
4,C1-C2-O4-C5 180°; C2-O4-C5-C6 0°; C5-C6-C7-C8 -180°; C7-C8-C9-C10 -180°; C9-C10-C11-F12 -121°,13.3
5,C1-C2-O4-C5 -180°; C2-O4-C5-C6 175°; C5-C6-C7-C8 -34°; C7-C8-C9-C10 -31°; C9-C10-C11-F12 -121°,25.6